# Calculated geometry and vibrations (isolated molecules, Å, at the energy minimum)

## CC(C)(C)C(O)(O)CS(C)(=O)=O, C7H16O4S

28
CC(C)(C)C(O)(O)CS(C)(=O)=O C7H16O4S
C 0.4718 -0.5803 -1.0201
O 0.8051 -1.3120 -3.4814
H 2.1561 -0.2515 1.1457
H 0.2546 -1.8230 2.8426
H 1.4779 -0.1752 -0.9358
C 1.4096 0.3480 1.6671
O -1.4378 -0.4923 -2.8127
H -2.0018 -0.4990 -1.0360
C -0.4798 0.0445 0.0051
C -0.9565 0.5438 2.4091
H 0.5133 -1.6606 -0.8934
C 0.4626 1.2388 -3.1934
S -0.0002 -0.3964 -2.7298
H -0.0651 1.9456 -2.5640
O -1.7646 -0.4844 -0.0954
H 1.4893 1.3798 1.3279
O -0.4926 1.4311 -0.3053
H -1.9875 0.2326 2.2534
H -0.8862 1.6257 2.2876
C -0.0046 -0.1934 1.4635
H 1.5399 1.3386 -3.0966
H 0.1671 1.3292 -4.2365
H -0.6819 0.3196 3.4395
H -1.2351 1.8072 0.1753
H 1.6570 0.3177 2.7281
C -0.0375 -1.6837 1.8014
H -1.0349 -2.0941 1.6627
H 0.6617 -2.2560 1.1913

Vibrational wavenumbers, cm⁻¹: 49, 71, 118, 145, 194, 220, 224, 239, 259, 267, 282, 300, 310, 331, 356, 361, 378, 387, 428, 472, 509, 514, 543, 585, 670, 719, 766, 804, 850, 886, 955, 957, 965, 982, 989, 1000, 1035, 1046, 1091, 1118, 1171, 1236, 1255, 1273, 1277, 1298, 1346, 1355, 1382, 1400, 1402, 1427, 1433, 1456, 1470, 1472, 1492, 1499, 1502, 1515, 1519, 1535, 3035, 3036, 3041, 3068, 3089, 3104, 3105, 3110, 3124, 3133, 3138, 3155, 3169, 3202, 3651, 3824
Zero-point energy: 148.8 kcal/mol
Entropy at 298.15 K (vibrations below 60 cm^-1 counted as 60): 480.8 J/(mol K)
Rotational constants (GHz): 1.575, 0.511, 0.507

## CC(C)(C)C(O)(O)Cc1ccc(N)cc1, C12H19NO2

34
CC(C)(C)C(O)(O)Cc1ccc(N)cc1 C12H19NO2
C -0.0396 -0.1885 -3.6009
H 1.4034 0.7902 0.5841
C 0.5244 0.3665 -1.3081
H 1.6327 -0.8698 0.0397
C 0.3556 -0.5722 -2.3283
H -0.5382 2.4897 -5.4027
H 0.5169 0.5951 4.1262
H 1.1442 -2.4878 2.1201
C 0.2746 1.7048 -1.6115
H -1.5196 -1.9648 0.7144
H -0.5791 1.3660 2.9717
H -0.3155 3.1453 -3.0900
C 0.9215 -0.0467 0.0821
C -0.1264 2.0998 -2.8827
H 1.1451 1.2316 2.6140
H 0.3997 2.4550 -0.8406
C -0.2849 1.1552 -3.8956
C -1.1564 -1.2861 3.1444
H -0.1653 -0.9344 -4.3754
H 1.4007 -1.7344 3.6982
C 1.2654 -1.5353 2.6346
H 0.5297 -1.6180 -2.1162
H -1.4639 0.5942 -0.1119
N -0.7395 1.5336 -5.1617
O -1.3531 0.3907 0.8238
H -1.3063 -2.3179 2.8247
C -0.2768 -0.5081 0.9247
H -0.4669 0.9076 -5.9009
O -0.6492 -1.7564 0.3656
H 2.1749 -1.0574 2.2714
H -2.0697 -0.7202 2.9664
H -0.9720 -1.3057 4.2186
C 0.2937 0.7240 3.0664
C 0.0398 -0.6453 2.4355

Vibrational wavenumbers, cm⁻¹: 36, 56, 60, 81, 168, 192, 220, 250, 256, 274, 278, 294, 307, 326, 346, 363, 370, 385, 412, 413, 421, 453, 505, 511, 523, 559, 594, 634, 652, 722, 756, 805, 832, 839, 852, 864, 912, 954, 955, 957, 964, 975, 1001, 1032, 1036, 1042, 1078, 1106, 1112, 1144, 1200, 1236, 1241, 1254, 1271, 1280, 1305, 1326, 1345, 1357, 1361, 1397, 1401, 1420, 1433, 1472, 1479, 1492, 1499, 1502, 1512, 1518, 1535, 1559, 1632, 1657, 1675, 3033, 3035, 3040, 3074, 3103, 3105, 3110, 3122, 3124, 3129, 3137, 3165, 3170, 3182, 3198, 3566, 3668, 3766, 3826
Zero-point energy: 185.5 kcal/mol
Entropy at 298.15 K (vibrations below 60 cm^-1 counted as 60): 516.1 J/(mol K)
Rotational constants (GHz): 1.600, 0.292, 0.280

## CC(C)(C)C(O)(O)Cc1ccncc1, C11H17NO2

31
CC(C)(C)C(O)(O)Cc1ccncc1 C11H17NO2
O -0.2655 1.6542 0.3425
C 1.9216 -0.8497 -1.9292
H 1.3596 -1.7705 -2.0146
H -3.2166 0.6354 -0.0498
H -3.6536 0.1951 1.6023
C 2.5545 1.1218 -0.7634
C 0.8415 -0.4030 0.3049
C -1.6031 -0.2473 1.1160
H -0.3575 0.3497 -1.7852
H 2.8969 -1.0819 -3.8307
H -2.7432 -2.0320 1.4883
H 1.2550 -0.0948 1.2632
H 2.4870 1.7925 0.0808
H 3.9929 2.3186 -1.8152
N 3.5191 0.6499 -2.9171
C 2.7863 -0.4641 -2.9486
C -1.9708 -1.6963 0.7956
C -0.5246 0.2792 0.1355
C 3.3927 1.4178 -1.8298
C -1.0966 -0.1537 2.5542
H -1.1200 -2.3676 0.9083
C -2.8628 0.6126 0.9794
H -0.2953 -0.8662 2.7489
H -2.6917 1.6339 1.3227
H 0.6954 -1.4809 0.3218
O -1.0394 0.0844 -1.1590
H -1.0576 2.1303 0.0796
H -1.9122 -0.3821 3.2406
C 1.7926 -0.0442 -0.8001
H -2.3518 -1.7895 -0.2187
H -0.7327 0.8485 2.7768

Vibrational wavenumbers, cm⁻¹: 35, 61, 75, 83, 190, 222, 246, 253, 262, 287, 300, 308, 333, 356, 370, 386, 402, 408, 451, 502, 512, 539, 576, 610, 679, 735, 774, 819, 853, 868, 891, 916, 954, 957, 965, 981, 998, 1004, 1010, 1033, 1041, 1084, 1093, 1110, 1115, 1226, 1238, 1247, 1253, 1265, 1280, 1290, 1323, 1355, 1372, 1398, 1402, 1418, 1433, 1446, 1482, 1492, 1499, 1502, 1513, 1519, 1531, 1535, 1608, 1648, 3034, 3036, 3042, 3080, 3103, 3106, 3111, 3122, 3127, 3136, 3140, 3168, 3174, 3188, 3207, 3786, 3824
Zero-point energy: 167.7 kcal/mol
Entropy at 298.15 K (vibrations below 60 cm^-1 counted as 60): 488.6 J/(mol K)
Rotational constants (GHz): 1.667, 0.384, 0.365